Acidities of NCNc1cccc(Br)c1 (computed, gas phase, 298.15 K, ±2 kJ/mol)

| ion formed | atom | deprotonation enthalpy (kJ/mol) |
| --- | --- | --- |
| NC[N-]c1cccc(Br)c1 | N | 1481.4 |
| [NH-]CNc1cccc(Br)c1 | N | 1583.5 |